Reaction enthalpies from bond strengths, computed (isolated molecules, 298.15 K, bond dissociation enthalpies in kcal/mol, ±0.5 kcal/mol):

COC(=O)c1cccc(Br)c1 + ammonia, N → COC(=O)c1cccc(N)c1 + hydrogen bromide, Br
Broken: C-Br in COC(=O)c1cccc(Br)c1 81.9, N-H in ammonia, N 107.2
Formed: C-N in COC(=O)c1cccc(N)c1 104.6, Br-H in hydrogen bromide, Br 87.2
ΔH = 189.1 - 191.8 = -2.7 kcal/mol